Calculated reaction energies (gas phase, 298.15 K, ±2 kJ/mol)

| reaction | heat of reaction (kJ/mol) |
| --- | --- |
| C=CCOC(=O)C(C)O + C = C=C + CCOC(=O)C(C)O | 13.7 |
| CC1CCC(Cl)C1 = CC1CC=CC1 + Cl | 60.6 |
| C#CC=CB(O)O + Br = C#CCC(Br)B(O)O | -46.9 |